A distorted molecule: computed positions (bohr) and forces (hartree/bohr, ±0.00018); atoms in the order of the SMILES, hydrogens last

C=C[C@H](O/C=C\C=O)OC(C)=O

Energy above the relaxed shape: 0.0883 hartree

Positions:
C1 -3.086 2.033 -4.367
C2 -3.670 0.392 -2.411
C3 -1.867 0.136 -0.364
O4 0.295 1.488 -0.509
C5 1.408 2.302 1.466
C6 3.430 3.852 1.320
C7 4.809 4.189 -1.030
O8 6.879 5.356 -1.127
O9 -1.366 -2.729 -0.200
C10 -0.849 -3.441 2.251
C11 -0.018 -6.104 2.102
O12 -0.567 -2.236 3.919
H13 -4.282 2.226 -5.759
H14 -1.557 3.266 -4.307
H15 -5.373 -0.907 -2.512
H16 -2.910 0.632 1.392
H17 0.216 2.239 3.328
H18 4.367 4.884 3.139
H19 4.332 3.213 -2.702
H20 1.697 -6.435 1.143
H21 -0.090 -7.047 3.930
H22 -1.341 -7.232 0.967

Forces:
C1 0.0084 -0.0527 0.1012
C2 0.0044 0.0254 -0.0740
C3 -0.0325 -0.0522 0.0507
O4 -0.0140 -0.0275 -0.0791
C5 -0.0061 0.0570 0.1022
C6 0.0280 0.0191 0.0383
C7 0.0692 0.0268 0.0196
O8 -0.0428 -0.0143 0.0055
O9 -0.0137 0.0552 0.0079
C10 0.0190 -0.1380 -0.1853
C11 -0.0445 -0.0483 0.0061
O12 0.0075 0.1428 0.1794
H13 -0.0612 0.0089 -0.0738
H14 0.0271 0.0135 0.0038
H15 0.0275 0.0204 0.0062
H16 0.0122 -0.0056 -0.0024
H17 0.0291 -0.0067 -0.0344
H18 -0.0296 -0.0321 -0.0484
H19 -0.0204 -0.0130 -0.0201
H20 0.0252 0.0081 -0.0049
H21 0.0089 0.0072 0.0019
H22 -0.0015 0.0062 -0.0005